## Calculated isomers (gas phase, 298.15 K)

### C12H20N4O3 (±0.3 kcal/mol)

isomer	ΔH relative to the lowest isomer listed (kcal/mol)
CO[C@]1(C)COCCCC[C@@H]1C(=O)Cc1nn[nH]n1	1.7
CO[C@]1(C)COCCCC[C@H]1C(=O)Cc1nn[nH]n1	0.0

### C10H12O2S (±0.6 kcal/mol)

isomer	ΔH relative to the lowest isomer listed (kcal/mol)
C[S@](=O)C(=O)CCc1ccccc1	7.5
COC(=O)c1ccc(C2CCC2)s1	3.5
COCC(=O)SCc1ccccc1	0.0

### C15H14 (±0.2 kcal/mol)

isomer	ΔH relative to the lowest isomer listed (kcal/mol)
C/C(=C\c1ccccc1)c1ccccc1	0.3
C/C(=C/c1ccccc1)c1ccccc1	0.0

### C6H9NO3 (±0.2 kcal/mol)

isomer	ΔH relative to the lowest isomer listed (kcal/mol)
CC[C@H]1C(=O)N[C@H]1C(=O)O	0.1
CC[C@H]1C(=O)N[C@@H]1C(=O)O	0.0